**Computed isomers (gas phase, 298.15 K)**

**C8H9NO3S (±1 kJ/mol)**

| isomer | relative enthalpy (kJ/mol) |
| --- | --- |
| CC(=O)OC/C(=N/O)c1cccs1 | 0.5 |
| CC(=O)OC/C(=N\O)c1cccs1 | 0.0 |

**C12H16N4O2 (±1.2 kJ/mol)**

| isomer | relative enthalpy (kJ/mol) |
| --- | --- |
| COC(=O)[C@H]1CNCC[C@H]1/N=C\c1ncccn1 | 17.7 |
| COC(=O)[C@H]1CNCC[C@@H]1/N=C\c1ncccn1 | 9.3 |
| COC(=O)[C@H]1CNCC[C@H]1/N=C/c1ncccn1 | 3.1 |
| COC(=O)[C@H]1CNCC[C@@H]1/N=C/c1ncccn1 | 0.0 |

**C3H3FO2 (±1.2 kJ/mol)**

| isomer | relative enthalpy (kJ/mol) |
| --- | --- |
| O=C=C(F)CO | 102.5 |
| O=C1OC[C@H]1F | 0.0 |

**C9H6N2O3 (±3 kJ/mol)**

| isomer | relative enthalpy (kJ/mol) |
| --- | --- |
| O=[N+]([O-])c1cc(-c2ccccc2)no1 | 516.3 |
| O=[N+]([O-])c1cc(-c2ccccc2)on1 | 507.0 |
| O=[N+]([O-])c1ncccc1-c1ccco1 | 434.9 |
| N#Cc1ccc(CC(=O)[N+](=O)[O-])cc1 | 390.4 |
| N#Cc1cccc(C(=O)C[N+](=O)[O-])c1 | 390.0 |
| N#CCC(=O)c1ccc([N+](=O)[O-])cc1 | 386.6 |
| O=[N+]([O-])c1ccc(-c2cnco2)cc1 | 378.2 |
| CC(=O)c1cc(C#N)cc([N+](=O)[O-])c1 | 372.3 |
| O=[N+]([O-])c1ccc2ccc(O)cc2n1 | 330.6 |
| O=C(Oc1ccccc1)c1conn1 | 269.8 |
| O=C(O)c1cc(-c2ccncc2)no1 | 197.4 |
| O=C(O)c1cc2cncnc2cc1O | 0.0 |

**C11H15P (±2 kJ/mol)**

| isomer | relative enthalpy (kJ/mol) |
| --- | --- |
| C#CC[C@@H]1C=C[C@@H](P(C)C)C=C1 | 196.6 |
| CP(C)c1ccc(C2CC2)cc1 | 28.2 |
| C=CC[P@H]Cc1ccc(C)cc1 | 18.7 |
| C=CCc1cccc(P(C)C)c1 | 6.1 |
| CP(C)/C=C/Cc1ccccc1 | 0.0 |

**C12H18N4O2 (±1.2 kJ/mol)**

| isomer | relative enthalpy (kJ/mol) |
| --- | --- |
| NC(=O)[C@H]1[C@H]2CCCC[C@@H]2[C@@H]1OCc1cnn[nH]1 | 21.8 |
| NC(=O)[C@H]1[C@@H]2CCCC[C@H]2[C@H]1OCc1cnn[nH]1 | 9.5 |
| NC(=O)[C@H]1[C@H]2CCCC[C@@H]2[C@H]1OCc1cnn[nH]1 | 9.0 |
| NC(=O)[C@H]1[C@H]2CCCC[C@H]2[C@H]1OCc1cnn[nH]1 | 0.0 |

**C8H17NO2 (±2 kJ/mol)**

| isomer | relative enthalpy (kJ/mol) |
| --- | --- |
| COC/C=C/N(C)CCOC | 88.2 |
| C=CC(CN(C)C)(OC)OC | 78.7 |
| C=CCC(OC)(OC)N(C)C | 54.9 |
| COC(CCN)(OC)C1CC1 | 48.7 |
| CN(/C=C\CCO)CCCO | 0.0 |

**C10H21N (±0.9 kJ/mol)**

| isomer | relative enthalpy (kJ/mol) |
| --- | --- |
| C[C@H]1CCCN[C@@H]1C(C)(C)C | 1.2 |
| C[C@H]1CCCN[C@H]1C(C)(C)C | 0.0 |